## Bond lengths and angles (calculated, gas phase, atoms numbered as in the SMILES, hydrogens last)

### C=C(C)/C=C(\CC(=O)O)C1CC1

bond: length (Å)
- C1=C2: 1.338
- C2-C3: 1.502
- C2-C4: 1.473
- C4=C5: 1.340
- C5-C6: 1.501
- C6-C7: 1.506
- C7=O8: 1.203
- C7-O9: 1.350
- C5-C10: 1.487
- C10-C11: 1.508
- C11-C12: 1.506
- C12-C10: 1.497
- C1-H13: 1.081
- C1-H14: 1.082
- C3-H15: 1.091
- C3-H16: 1.088
- C3-H17: 1.091
- C4-H18: 1.086
- C6-H19: 1.090
- C6-H20: 1.092
- O9-H21: 0.965
- C10-H22: 1.083
- C11-H23: 1.080
- C11-H24: 1.079
- C12-H25: 1.079
- C12-H26: 1.079

angle: value (degrees)
- C1-C2-C3: 122.0
- C1-C2-C4: 122.4
- C3-C2-C4: 115.5
- C2-C4-C5: 127.5
- C4-C5-C6: 123.4
- C4-C5-C10: 122.0
- C6-C5-C10: 114.5
- C5-C6-C7: 113.2
- C6-C7-O8: 126.4
- C6-C7-O9: 111.1
- O8-C7-O9: 122.5
- C5-C10-C11: 119.4
- C5-C10-C12: 122.1
- C11-C10-C12: 60.2

### C=C(C)/C=C(/COC)C1CC1

bond: length (Å)
- C1=C2: 1.344
- C2-C3: 1.503
- C2-C4: 1.465
- C4=C5: 1.349
- C5-C6: 1.507
- C6-O7: 1.421
- O7-C8: 1.411
- C5-C9: 1.488
- C9-C10: 1.515
- C10-C11: 1.498
- C11-C9: 1.508
- C1-H12: 1.081
- C1-H13: 1.081
- C3-H14: 1.088
- C3-H15: 1.089
- C3-H16: 1.090
- C4-H17: 1.086
- C6-H18: 1.089
- C6-H19: 1.095
- C8-H20: 1.094
- C8-H21: 1.093
- C8-H22: 1.086
- C9-H23: 1.077
- C10-H24: 1.079
- C10-H25: 1.080
- C11-H26: 1.078
- C11-H27: 1.079

angle: value (degrees)
- C1-C2-C3: 119.8
- C1-C2-C4: 117.8
- C3-C2-C4: 122.4
- C2-C4-C5: 131.8
- C4-C5-C6: 117.4
- C4-C5-C9: 125.6
- C6-C5-C9: 117.0
- C5-C6-O7: 113.0
- C6-O7-C8: 112.2
- C5-C9-C10: 121.4
- C5-C9-C11: 122.2
- C10-C9-C11: 59.4
- C9-C10-C11: 60.1
- C10-C11-C9: 60.5

### C=C(C)/C=C(\COC)C1CC1

bond: length (Å)
- C1=C2: 1.338
- C2-C3: 1.502
- C2-C4: 1.473
- C4=C5: 1.342
- C5-C6: 1.508
- C6-O7: 1.419
- O7-C8: 1.410
- C5-C9: 1.487
- C9-C10: 1.498
- C10-C11: 1.504
- C11-C9: 1.511
- C1-H12: 1.081
- C1-H13: 1.082
- C3-H14: 1.088
- C3-H15: 1.091
- C3-H16: 1.091
- C4-H17: 1.086
- C6-H18: 1.091
- C6-H19: 1.092
- C8-H20: 1.094
- C8-H21: 1.095
- C8-H22: 1.086
- C9-H23: 1.082
- C10-H24: 1.079
- C10-H25: 1.079
- C11-H26: 1.080
- C11-H27: 1.079

angle: value (degrees)
- C1-C2-C3: 121.9
- C1-C2-C4: 122.7
- C3-C2-C4: 115.4
- C2-C4-C5: 127.4
- C4-C5-C6: 124.0
- C4-C5-C9: 122.3
- C6-C5-C9: 113.7
- C5-C6-O7: 111.8
- C6-O7-C8: 111.8
- C5-C9-C10: 122.5
- C5-C9-C11: 118.5
- C10-C9-C11: 60.0
- C9-C10-C11: 60.4
- C10-C11-C9: 59.6

### C=C(C)/C=C(/OC(F)(F)F)C1CC1

bond: length (Å)
- C1=C2: 1.338
- C2-C3: 1.502
- C2-C4: 1.471
- C4=C5: 1.337
- C5-O6: 1.410
- O6-C7: 1.343
- C7-F8: 1.333
- C7-F9: 1.323
- C7-F10: 1.335
- C5-C11: 1.469
- C11-C12: 1.510
- C12-C13: 1.496
- C13-C11: 1.510
- C1-H14: 1.081
- C1-H15: 1.081
- C3-H16: 1.091
- C3-H17: 1.088
- C3-H18: 1.090
- C4-H19: 1.082
- C11-H20: 1.078
- C12-H21: 1.079
- C12-H22: 1.079
- C13-H23: 1.078
- C13-H24: 1.079

angle: value (degrees)
- C1-C2-C3: 122.0
- C1-C2-C4: 122.7
- C3-C2-C4: 115.3
- C2-C4-C5: 125.6
- C4-C5-O6: 119.9
- C4-C5-C11: 128.1
- O6-C5-C11: 111.8
- C5-O6-C7: 118.1
- O6-C7-F8: 112.7
- O6-C7-F9: 107.6
- O6-C7-F10: 113.2
- F8-C7-F9: 108.5
- F8-C7-F10: 107.0
- F9-C7-F10: 107.7

### C=C(C)/C=C(/Oc1ccccc1)C1CC1

bond: length (Å)
- C1=C2: 1.345
- C2-C3: 1.503
- C2-C4: 1.462
- C4=C5: 1.346
- C5-O6: 1.383
- O6-C7: 1.379
- C7:C8: 1.386
- C8:C9: 1.392
- C9:C10: 1.390
- C10:C11: 1.392
- C11:C12: 1.389
- C5-C13: 1.475
- C13-C14: 1.512
- C14-C15: 1.497
- C12:C7: 1.389
- C15-C13: 1.510
- C1-H16: 1.081
- C1-H17: 1.081
- C3-H18: 1.088
- C3-H19: 1.090
- C3-H20: 1.090
- C4-H21: 1.083
- C8-H22: 1.080
- C9-H23: 1.081
- C10-H24: 1.080
- C11-H25: 1.081
- C12-H26: 1.081
- C13-H27: 1.073
- C14-H28: 1.079
- C14-H29: 1.079
- C15-H30: 1.078
- C15-H31: 1.079

angle: value (degrees)
- C1-C2-C3: 119.2
- C1-C2-C4: 117.8
- C3-C2-C4: 123.0
- C2-C4-C5: 131.1
- C4-C5-O6: 121.3
- C4-C5-C13: 129.5
- O6-C5-C13: 109.2
- C5-O6-C7: 118.9
- O6-C7-C8: 119.0
- O6-C7-C12: 119.8
- C8-C7-C12: 121.2
- C7-C8-C9: 119.2
- C8-C9-C10: 120.3
- C9-C10-C11: 119.9

### C=C(C)/C=C(/SC)C1CC1

bond: length (Å)
- C1=C2: 1.339
- C2-C3: 1.503
- C2-C4: 1.471
- C4=C5: 1.347
- C5-S6: 1.774
- S6-C7: 1.807
- C5-C8: 1.484
- C8-C9: 1.505
- C9-C10: 1.496
- C10-C8: 1.512
- C1-H11: 1.082
- C1-H12: 1.080
- C3-H13: 1.091
- C3-H14: 1.091
- C3-H15: 1.088
- C4-H16: 1.085
- C7-H17: 1.087
- C7-H18: 1.088
- C7-H19: 1.087
- C8-H20: 1.081
- C9-H21: 1.079
- C9-H22: 1.079
- C10-H23: 1.080
- C10-H24: 1.080

angle: value (degrees)
- C1-C2-C3: 121.6
- C1-C2-C4: 123.5
- C3-C2-C4: 114.8
- C2-C4-C5: 127.7
- C4-C5-S6: 117.3
- C4-C5-C8: 123.9
- S6-C5-C8: 118.8
- C5-S6-C7: 99.7
- C5-C8-C9: 123.0
- C5-C8-C10: 119.7
- C9-C8-C10: 59.5
- C8-C9-C10: 60.5
- C9-C10-C8: 60.0